## Computed conformers (isolated molecules, atoms numbered as in the SMILES, hydrogens last, machine-learned potential, ±0.4 kJ/mol)

### C=C[C@H](O/C=C\P(C)C)[Si](C)(C)C

conformer	shape	relative energy (kJ/mol)
1	C1-C2-C3-O4 10°; C2-C3-O4-C5 79°; C3-O4-C5-C6 169°; C5-C6-P7-C8 170°; C2-C3-Si10-C11 66°	0.0
2	C1-C2-C3-O4 13°; C2-C3-O4-C5 73°; C3-O4-C5-C6 -166°; C5-C6-P7-C8 -169°; C2-C3-Si10-C11 -174°	0.0
3	C1-C2-C3-O4 11°; C2-C3-O4-C5 76°; C3-O4-C5-C6 -177°; C5-C6-P7-C8 -51°; C2-C3-Si10-C11 -172°	3.0
4	C1-C2-C3-O4 -139°; C2-C3-O4-C5 63°; C3-O4-C5-C6 -163°; C5-C6-P7-C8 -72°; C2-C3-Si10-C11 177°	4.2

### C=C[C@H](O/C=C/P(C)C)c1ccc(OC)cc1

conformer	shape	relative energy (kJ/mol)
1	C1-C2-C3-O4 0°; C2-C3-O4-C5 167°; C3-O4-C5-C6 2°; C5-C6-P7-C8 -128°; C2-C3-C10-C11 -97°	0.0
2	C1-C2-C3-O4 -132°; C2-C3-O4-C5 76°; C3-O4-C5-C6 0°; C5-C6-P7-C8 -131°; C2-C3-C10-C11 -94°	4.7
3	C1-C2-C3-O4 1°; C2-C3-O4-C5 170°; C3-O4-C5-C6 173°; C5-C6-P7-C8 -129°; C2-C3-C10-C11 -112°	4.8
4	C1-C2-C3-O4 -122°; C2-C3-O4-C5 173°; C3-O4-C5-C6 176°; C5-C6-P7-C8 -130°; C2-C3-C10-C11 -103°	6.4
5	C1-C2-C3-O4 -124°; C2-C3-O4-C5 169°; C3-O4-C5-C6 -1°; C5-C6-P7-C8 -12°; C2-C3-C10-C11 -97°	8.2

### C=C[C@H](O/C=C\P(C)C)c1ccc(OC)cc1

conformer	shape	relative energy (kJ/mol)
1	C1-C2-C3-O4 131°; C2-C3-O4-C5 169°; C3-O4-C5-C6 152°; C5-C6-P7-C8 71°; C2-C3-C10-C11 -93°	0.0
2	C1-C2-C3-O4 7°; C2-C3-O4-C5 175°; C3-O4-C5-C6 172°; C5-C6-P7-C8 170°; C2-C3-C10-C11 -104°	1.4
3	C1-C2-C3-O4 4°; C2-C3-O4-C5 177°; C3-O4-C5-C6 -169°; C5-C6-P7-C8 167°; C2-C3-C10-C11 -112°	1.9
4	C1-C2-C3-O4 -123°; C2-C3-O4-C5 172°; C3-O4-C5-C6 177°; C5-C6-P7-C8 -60°; C2-C3-C10-C11 -93°	3.5
5	C1-C2-C3-O4 -121°; C2-C3-O4-C5 73°; C3-O4-C5-C6 -157°; C5-C6-P7-C8 -166°; C2-C3-C10-C11 -36°	4.8

### C=C[C@H](O/C=C/P(C)C)c1ccc([N+](=O)[O-])cc1

conformer	shape	relative energy (kJ/mol)
1	C1-C2-C3-O4 -124°; C2-C3-O4-C5 167°; C3-O4-C5-C6 2°; C5-C6-P7-C8 -129°; C2-C3-C10-C11 -87°	0.0
2	C1-C2-C3-O4 0°; C2-C3-O4-C5 167°; C3-O4-C5-C6 2°; C5-C6-P7-C8 -129°; C2-C3-C10-C11 -92°	0.2
3	C1-C2-C3-O4 0°; C2-C3-O4-C5 167°; C3-O4-C5-C6 1°; C5-C6-P7-C8 -130°; C2-C3-C10-C11 -95°	0.3
4	C1-C2-C3-O4 -133°; C2-C3-O4-C5 77°; C3-O4-C5-C6 -1°; C5-C6-P7-C8 128°; C2-C3-C10-C11 -80°	3.9
5	C1-C2-C3-O4 -124°; C2-C3-O4-C5 169°; C3-O4-C5-C6 172°; C5-C6-P7-C8 -129°; C2-C3-C10-C11 93°	6.9

### C=C[C@H](O/C=C/S(C)(=O)=O)C(N)=O

conformer	shape	relative energy (kJ/mol)
1	C1-C2-C3-O4 0°; C2-C3-O4-C5 83°; C3-O4-C5-C6 -6°; C5-C6-S7-C8 111°; C2-C3-C11-N12 120°	0.0
2	C1-C2-C3-O4 -1°; C2-C3-O4-C5 83°; C3-O4-C5-C6 -7°; C5-C6-S7-C8 -112°; C2-C3-C11-N12 118°	0.3
3	C1-C2-C3-O4 1°; C2-C3-O4-C5 81°; C3-O4-C5-C6 -176°; C5-C6-S7-C8 -111°; C2-C3-C11-N12 121°	3.3
4	C1-C2-C3-O4 -4°; C2-C3-O4-C5 157°; C3-O4-C5-C6 175°; C5-C6-S7-C8 -112°; C2-C3-C11-N12 110°	5.2
5	C1-C2-C3-O4 -120°; C2-C3-O4-C5 70°; C3-O4-C5-C6 -176°; C5-C6-S7-C8 113°; C2-C3-C11-N12 107°	7.0

### C=C[C@H](O/C=C\S(C)(=O)=O)C(N)=O

conformer	shape	relative energy (kJ/mol)
1	C1-C2-C3-O4 -8°; C2-C3-O4-C5 152°; C3-O4-C5-C6 155°; C5-C6-S7-C8 68°; C2-C3-C11-N12 112°; hydrogen bond N12-H···O9 1.98 Å	0.0
2	C1-C2-C3-O4 -129°; C2-C3-O4-C5 36°; C3-O4-C5-C6 -158°; C5-C6-S7-C8 -72°; C2-C3-C11-N12 95°; hydrogen bond N12-H···O10 2.07 Å	8.7
3	C1-C2-C3-O4 -3°; C2-C3-O4-C5 151°; C3-O4-C5-C6 156°; C5-C6-S7-C8 -163°; C2-C3-C11-N12 109°; hydrogen bond N12-H···O10 2.01 Å	11.0